## Computed bonds broken and formed (gas phase, 298.15 K, bond dissociation enthalpies in kcal/mol, machine-learned potential, ±0.6 kcal/mol)

NCC(=O)OCO + CCl → CC(O)OC(=O)CN + Cl: ΔH -13.6 kcal/mol
  broken: C-H in NCC(=O)OCO 98.2, C-Cl in CCl 83.6
  formed: C-C in CC(O)OC(=O)CN 92.4, H-Cl in Cl 103.0

O=[N+]([O-])CCc1cccc(C2CC2)c1 + O → OCc1cccc(C2CC2)c1 + C[N+](=O)[O-]: ΔH 15.5 kcal/mol
  broken: C-C in O=[N+]([O-])CCc1cccc(C2CC2)c1 79.3, O-H in O 118.6
  formed: C-O in OCc1cccc(C2CC2)c1 81.4, C-H in C[N+](=O)[O-] 101.0

C=Cc1cccnc1OS(=O)(=O)O + S → C=Cc1cccnc1S + O=S(=O)(O)O: ΔH 2.6 kcal/mol
  broken: C-O in C=Cc1cccnc1OS(=O)(=O)O 105.1, S-H in S 90.9
  formed: C-S in C=Cc1cccnc1S 83.7, O-H in O=S(=O)(O)O 109.7